## Isomers (calculated, gas phase, 298.15 K)

### C10H14N4O (±0.011 eV)

isomer	relative enthalpy (eV)
NC[C@H]1CCC[C@@H]1C(=O)c1cncnn1	0.000
NC[C@H]1CCC[C@H]1C(=O)c1cncnn1	0.015

### C16H16N2O4 (±0.04 eV)

isomer	relative enthalpy (eV)
CC(=O)[C@H](C)Oc1cnc(C)c(C(=O)Oc2ccccn2)c1	0.000
Cc1cccc(C(=O)OCCC(=O)c2ccccn2)c1NO	1.027
O=C(COCc1ccccc1CO[C@H]1CO1)c1ccnnc1	3.261
CC(=O)[C@]1(C)O[C@H]2O[C@@H](C#Cc3ccncn3)O[C@@]23CC[C@H]31	4.125

### C5H10OSi (±0.007 eV)

isomer	relative enthalpy (eV)
C[C@H](C=O)/C=C/[SiH3]	0.000
C[C@H](C=O)/C=C\[SiH3]	0.061

### C12H21NO (±0.03 eV)

isomer	relative enthalpy (eV)
CC[C@H]1CCCN1C(=O)C1CCCC1	0.000
CC(=O)[C@H]1CCN[C@H]2CCCCC[C@H]21	0.469
C1CC[C@]23NCC[C@H]2OCCC[C@@H]3C1	0.738
C1CC[C@H]2C[C@H]3NCCC[C@@H]3[C@H]2OC1	0.791
C1CC[C@H]2CO[C@@H]3CNCC[C@]23CC1	0.871
C1C[C@H]2CC[C@H]3CCNCOC[C@]23C1	0.963
C1CCN[C@H]2[C@H](CC1)C[C@H]1CCO[C@H]12	1.028
C=C[C@]1(NC)CCC[C@H]2OCCC[C@@H]21	1.367

### C10H12ClNO (±0.01 eV)

isomer	relative enthalpy (eV)
N[C@H](Cc1ccc(Cl)cc1)[C@@H]1CO1	0.000
N[C@H](Cc1ccc(Cl)cc1)[C@H]1CO1	0.010

### C8H12NO2PS (±0.02 eV)

isomer	relative enthalpy (eV)
CP(C)N[C@H](C(=O)O)c1cccs1	0.000
CP(C)[C@]1(C(=O)O)CCS[C@@H]1C#N	0.149